## Calculated proton affinities of COC(=O)C1=NCCO1 (gas phase, 298.15 K, ±0.5 kcal/mol)

ion formed	atom	proton affinity (kcal/mol)
COC(=O)C1=[NH+]CCO1	N	220.8
COC(=[OH+])C1=NCCO1	O	201.8
C[OH+]C(=O)C1=NCCO1	O	185.1
COC(=O)C1=NCC[OH+]1	O	183.7